# Enthalpies of isomers (calculated, gas phase, 298.15 K)

## C12H13F3N2O2 (±0.3 kcal/mol)

| isomer | enthalpy above the lowest of these (kcal/mol) |
| --- | --- |
| CC(=O)N[C@@H]1CCc2ccncc2[C@@H]1OC(F)(F)F | 0.0 |
| CC(=O)N[C@@H]1CCc2ccncc2[C@H]1OC(F)(F)F | 1.7 |

## C11H11F2NO (±0.2 kcal/mol)

| isomer | enthalpy above the lowest of these (kcal/mol) |
| --- | --- |
| COc1ccc(/C=C/C=N/C(F)F)cc1 | 0.0 |
| COc1ccc(/C=C\C=N\C(F)F)cc1 | 3.2 |
| COc1ccc(/C=C/C=N\C(F)F)cc1 | 3.4 |
| COc1ccc(/C=C\C=N/C(F)F)cc1 | 7.0 |

## C9H15P (±0.5 kcal/mol)

| isomer | enthalpy above the lowest of these (kcal/mol) |
| --- | --- |
| CP(C)C1=C[C@@H]2CC[C@H]1C2 | 0.0 |
| C=C/C(=C\P(C)C)C1CC1 | 28.2 |

## C12H15NO2 (±0.7 kcal/mol)

| isomer | enthalpy above the lowest of these (kcal/mol) |
| --- | --- |
| CC(=O)OC/N=C/CCc1ccccc1 | 0.0 |
| CC(=O)OC/C=N/CCc1ccccc1 | 3.2 |
| COC(=O)C/C=N/CCc1ccccc1 | 4.5 |
| COC(=O)C/N=C/CCc1ccccc1 | 7.4 |
| CO/C(CCc1ccccc1)=N/CC=O | 16.9 |
| C=C(C)CCCc1ccc([N+](=O)[O-])cc1 | 65.8 |
| C=CCCCCc1ccc([N+](=O)[O-])cc1 | 69.8 |
| O=[N+]([O-])c1ccc(CCCC2CC2)cc1 | 75.6 |

## C10H14OS (±0.2 kcal/mol)

| isomer | enthalpy above the lowest of these (kcal/mol) |
| --- | --- |
| C[S@@](=O)[C@H]1C=C[C@@H](C2CC2)C=C1 | 0.0 |
| C[S@@](=O)[C@H]1C=C[C@H](C2CC2)C=C1 | 0.0 |

## C12H11ClO2S (±0.3 kcal/mol)

| isomer | enthalpy above the lowest of these (kcal/mol) |
| --- | --- |
| C=C[C@@H](S/C=C\C(=O)O)c1ccc(Cl)cc1 | 0.0 |
| C=C[C@@H](S/C=C/C(=O)O)c1ccc(Cl)cc1 | 0.0 |

## C19H31N3S (±0.3 kcal/mol)

| isomer | enthalpy above the lowest of these (kcal/mol) |
| --- | --- |
| CCc1ccnnc1N(C)C[C@@H]1C[C@@H]2C[C@H](CC)CCS[C@@H]2C1 | 0.0 |
| CCc1ccnnc1N(C)C[C@@H]1C[C@H]2C[C@@H](CC)CCS[C@@H]2C1 | 1.8 |
| CCc1ccnnc1N(C)C[C@@H]1C[C@@H]2C[C@@H](CC)CCS[C@H]2C1 | 2.3 |
| CCc1ccnnc1N(C)C[C@@H]1C[C@@H]2C[C@H](CC)CCS[C@H]2C1 | 2.6 |

## C10H15FN2O (±0.2 kcal/mol)

| isomer | enthalpy above the lowest of these (kcal/mol) |
| --- | --- |
| CC(=O)N[C@@H]1CCNCC[C@@H]1C#CF | 0.0 |
| CC(=O)N[C@@H]1CCNCC[C@H]1C#CF | 2.3 |